## Acidities, computed (gas phase, 298.15 K, ±0.7 kcal/mol)

### O=S(=O)(NC1OCCC2NCCCCC21)c1nnnc2ncoc12

ion formed	atom	deprotonation enthalpy (kcal/mol)
O=S(=O)([N-]C1OCCC2NCCCCC21)c1nnnc2ncoc12	N	324.7

### O=S(=O)(Nc1c[nH]cc1F)c1ccccc1B(O)O

ion formed	atom	deprotonation enthalpy (kcal/mol)
O=S(=O)([N-]c1c[nH]cc1F)c1ccccc1B(O)O	N	331.3
O=S(=O)(Nc1c[n-]cc1F)c1ccccc1B(O)O	N	339.7
O=S(=O)(Nc1c[nH]cc1F)c1ccccc1B([O-])O	O	349.9

### O=S(=O)(Nc1cc(F)cc(CCO)n1)c1ccc[nH]1

ion formed	atom	deprotonation enthalpy (kcal/mol)
O=S(=O)([N-]c1cc(F)cc(CCO)n1)c1ccc[nH]1	N	320.5
O=S(=O)(Nc1cc(F)cc(CCO)n1)c1ccc[n-]1	N	329.6

### O=S(=O)(Nc1ccc(OCC2CCCCS2)cc1)c1ccncn1

ion formed	atom	deprotonation enthalpy (kcal/mol)
O=S(=O)([N-]c1ccc(OCC2CCCCS2)cc1)c1ccncn1	N	330.9

### O=S(=O)(Nc1ccc2[nH]cnc2c1)c1ccccc1

ion formed	atom	deprotonation enthalpy (kcal/mol)
O=S(=O)(Nc1ccc2[n-]cnc2c1)c1ccccc1	N	331.7
O=S(=O)([N-]c1ccc2[nH]cnc2c1)c1ccccc1	N	336.3

### O=S(=O)(Nc1ccc2ccccc2c1)c1ccccc1

ion formed	atom	deprotonation enthalpy (kcal/mol)
O=S(=O)([N-]c1ccc2ccccc2c1)c1ccccc1	N	331.7

### O=S(=O)(Nc1ccc2cccnc2c1)C1CCCCC1

ion formed	atom	deprotonation enthalpy (kcal/mol)
O=S(=O)([N-]c1ccc2cccnc2c1)C1CCCCC1	N	331.2
O=S(=O)(Nc1ccc2cccnc2c1)[C-]1CCCCC1	C	360.5